# Torsional profiles, calculated (isolated molecules, the rest relaxed at each angle, atoms numbered as in the SMILES, hydrogens last, ±0.4 kJ/mol)

## CC(C)C=N

C1-C2-C4-N5 angle (degrees),energy (kJ/mol)
-120,0.1
-60,6.7
0,0.0
60,6.7
120,0.1
180,6.7

## N#CCCC(=O)F

C2-C3-C4-C5 angle (degrees),energy (kJ/mol)
-120,10.6
-60,4.4
0,33.2
60,4.4
120,10.6
180,0.0